## Calculated geometry (gas phase, Å, at the energy minimum)

17
C5H9FO2
O 0.958 0.068 0.796
C -0.455 -0.135 0.661
H -0.676 0.658 -1.320
F 0.382 -2.434 -0.918
H -0.921 1.090 2.347
C -0.672 -0.317 -0.832
H 2.314 -1.291 0.015
H 2.203 0.271 -0.831
O -0.720 2.271 0.656
H -0.749 -1.038 1.205
H -1.581 -0.858 -1.081
H -2.212 0.994 1.141
H 0.822 -1.036 -2.286
C 0.567 -1.087 -1.230
C 1.635 -0.508 -0.320
H 0.239 2.282 0.722
C -1.134 1.070 1.275
SMILES: OC[C@H]1C[C@H](F)CO1